# Computed reaction energies (isolated molecules, 298.15 K, ±1.3 to 3 kJ/mol)

| reaction | type | ΔH (kJ/mol) | Gibbs energy of reaction (kJ/mol) |
| --- | --- | --- | --- |
| C=CCO + O -> OCCCO | addition of water to the C=C bond | -43.7 | 4.2 |
| C=CCO + C=CC=C -> OCC1CC=CCC1 | Diels-Alder reaction with 1,3-butadiene | -167.4 | -106.3 |
| C=CCO + Br -> CC(Br)CO | addition of hydrogen bromide to the C=C bond | -89.8 | -44.1 |
| C=CCO + Cl -> OCCCCl | addition of hydrogen chloride to the C=C bond | -67.0 | -23.1 |
| C=CCOC + Br -> COCCCBr | addition of hydrogen bromide to the C=C bond | -79.0 | -34.7 |
| C=CCOC + Cl -> COCC(C)Cl | addition of hydrogen chloride to the C=C bond | -77.6 | -33.6 |
| C=CCOC + C -> C=C + CCOC | exchange of groups with methane | 15.1 | 11.4 |
| C=CCOC + O -> COCC(C)O | addition of water to the C=C bond | -63.0 | -16.0 |
| C=CN + O -> CC(N)O | addition of water to the C=C bond | -53.3 | -7.3 |
| C=CN + Cl -> NCCCl | addition of hydrogen chloride to the C=C bond | -42.3 | 1.3 |
| C=CN + Br -> NCCBr | addition of hydrogen bromide to the C=C bond | -51.4 | -7.7 |
| C=CN + [H][H] -> CCN | hydrogenation of the C=C bond | -104.0 | -68.6 |
| C=CN[N+](=O)[O-] + Br -> CC(Br)N[N+](=O)[O-] | addition of hydrogen bromide to the C=C bond | -76.1 | -30.1 |
| C=CN[N+](=O)[O-] + BrBr -> O=[N+]([O-])NC(Br)CBr | addition of bromine to the C=C bond | -108.9 | -60.5 |
| C=CN[N+](=O)[O-] + O -> O=[N+]([O-])NCCO | addition of water to the C=C bond | -38.0 | 9.2 |
| C=CN[N+](=O)[O-] + O -> CC(O)N[N+](=O)[O-] | addition of water to the C=C bond | -71.4 | -21.7 |
| C=COC + C=CC=C -> COC1CC=CCC1 | Diels-Alder reaction with 1,3-butadiene | -153.3 | -94.9 |
| C=COC + Br -> COC(C)Br | addition of hydrogen bromide to the C=C bond | -79.1 | -36.4 |
| C=COC + Cl -> COC(C)Cl | addition of hydrogen chloride to the C=C bond | -72.4 | -29.9 |
| C=COC + Br -> COCCBr | addition of hydrogen bromide to the C=C bond | -50.3 | -9.6 |
| C=CON=O + O -> CC(O)ON=O | addition of water to the C=C bond | -73.3 | -26.9 |
| C=CON=O + BrBr -> O=NOC(Br)CBr | addition of bromine to the C=C bond | -110.5 | -65.0 |
| C=CON=O + Br -> O=NOCCBr | addition of hydrogen bromide to the C=C bond | -61.4 | -18.9 |
| C=CON=O + O -> C=CO + O=NO | hydrolysis of the nitrite | 9.4 | 6.2 |
| C=COO + C=CC=C -> OOC1CC=CCC1 | Diels-Alder reaction with 1,3-butadiene | -168.2 | -107.6 |
| C=COO + BrBr -> OOC(Br)CBr | addition of bromine to the C=C bond | -117.6 | -71.4 |
| C=COO + [H][H] -> CCOO | hydrogenation of the C=C bond | -121.6 | -86.8 |
| C=COO + [H][H] -> C=CO + O | reduction of the hydroperoxide with hydrogen | -327.5 | -335.1 |
| C=COP(=O)(OC)OC + C=CC=C -> COP(=O)(OC)OC1CC=CCC1 | Diels-Alder reaction with 1,3-butadiene | -175.8 | -111.9 |
| C=COP(=O)(OC)OC + BrBr -> COP(=O)(OC)OC(Br)CBr | addition of bromine to the C=C bond | -113.7 | -63.3 |
| C=COP(=O)(OC)OC + O -> C=COP(=O)(O)OC + CO | hydrolysis of the phosphate | 13.0 | 8.3 |
| C=COP(=O)(OC)OC + ClCl -> C=COP(=O)(OC)OCCl + Cl | chlorination of a saturated carbon | -118.0 | -114.0 |
| C=CO[N+](=O)[O-] + Br -> CC(Br)O[N+](=O)[O-] | addition of hydrogen bromide to the C=C bond | -80.9 | -34.3 |
| C=CO[N+](=O)[O-] + Cl -> O=[N+]([O-])OCCCl | addition of hydrogen chloride to the C=C bond | -60.2 | -14.6 |
| C=CO[N+](=O)[O-] + Cl -> CC(Cl)O[N+](=O)[O-] | addition of hydrogen chloride to the C=C bond | -76.3 | -29.7 |
| C=CO[N+](=O)[O-] + C=CC=C -> O=[N+]([O-])OC1CC=CCC1 | Diels-Alder reaction with 1,3-butadiene | -182.6 | -119.1 |
| C=CP(=O)(O)O + O -> CC(O)P(=O)(O)O | addition of water to the C=C bond | -41.6 | 5.9 |
| C=CP(=O)(O)O + Br -> O=P(O)(O)CCBr | addition of hydrogen bromide to the C=C bond | -76.2 | -34.1 |
| C=CP(=O)(O)O + O -> O=P(O)(O)CCO | addition of water to the C=C bond | -54.1 | -4.7 |
| C=CP(=O)(O)O + Br -> CC(Br)P(=O)(O)O | addition of hydrogen bromide to the C=C bond | -70.7 | -25.0 |
| C=CP(C)(C)=O + Br -> CP(C)(=O)CCBr | addition of hydrogen bromide to the C=C bond | -72.1 | -29.9 |
| C=CP(C)(C)=O + [H][H] -> CCP(C)(C)=O | hydrogenation of the C=C bond | -131.0 | -96.0 |
| C=CP(C)(C)=O + Br -> CC(Br)P(C)(C)=O | addition of hydrogen bromide to the C=C bond | -77.8 | -33.3 |
| C=CP(C)(C)=O + C=CC=C -> CP(C)(=O)C1CC=CCC1 | Diels-Alder reaction with 1,3-butadiene | -165.8 | -104.6 |
| C=CP(C)C + Cl -> CP(C)CCCl | addition of hydrogen chloride to the C=C bond | -62.3 | -19.0 |
| C=CP(C)C + [H][H] -> CCP(C)C | hydrogenation of the C=C bond | -127.1 | -90.7 |
| C=CP(C)C + BrBr -> CP(C)C(Br)CBr | addition of bromine to the C=C bond | -118.1 | -70.0 |
| C=CP(C)C + Cl -> CC(Cl)P(C)C | addition of hydrogen chloride to the C=C bond | -70.7 | -24.9 |